## Computed effects of one substituent (gas phase, 298.15 K, machine-learned potential, ±2 kJ/mol)

### Bond dissociation enthalpy

| substituent | molecule | product | bond dissociation enthalpy (kJ/mol) |
| --- | --- | --- | --- |
| 2-hydroxyethyl | CN(CCCO)C(=O)CC(C)(C)C | C[N]C(=O)CC(C)(C)C + [CH2]CCO | 377.4 |
| trifluoromethyl | CN(CC(F)(F)F)C(=O)CC(C)(C)C | C[N]C(=O)CC(C)(C)C + [CH2]C(F)(F)F | 376.9 |
| vinyl | C=CCN(C)C(=O)CC(C)(C)C | [CH2]C=C + C[N]C(=O)CC(C)(C)C | 311.3 |
| methylthio | CSCN(C)C(=O)CC(C)(C)C | [CH2]SC + C[N]C(=O)CC(C)(C)C | 347.4 |
| acetoxy | CC(=O)OCN(C)C(=O)CC(C)(C)C | [CH2]OC(C)=O + C[N]C(=O)CC(C)(C)C | 383.5 |
| cyano | CN(CC#N)C(=O)CC(C)(C)C | C[N]C(=O)CC(C)(C)C + [CH2]C#N | 332.7 |
| methyl | CCN(C)C(=O)CC(C)(C)C | [CH2]C + C[N]C(=O)CC(C)(C)C | 370.3 |
| acetamido | CC(=O)NCN(C)C(=O)CC(C)(C)C | [CH2]NC(C)=O + C[N]C(=O)CC(C)(C)C | 366.1 |
| benzyl | CN(CCc1ccccc1)C(=O)CC(C)(C)C | C[N]C(=O)CC(C)(C)C + [CH2]Cc1ccccc1 | 384.2 |
| chloro | CN(CCl)C(=O)CC(C)(C)C | C[N]C(=O)CC(C)(C)C + [CH2]Cl | 375.7 |
| aminomethyl | CN(CCN)C(=O)CC(C)(C)C | C[N]C(=O)CC(C)(C)C + [CH2]CN | 378.9 |
| isopropyl | CC(C)CN(C)C(=O)CC(C)(C)C | [CH2]C(C)C + C[N]C(=O)CC(C)(C)C | 375.9 |
| mercapto | CN(CS)C(=O)CC(C)(C)C | C[N]C(=O)CC(C)(C)C + [CH2]S | 354.6 |
| formyl | CN(CC=O)C(=O)CC(C)(C)C | C[N]C(=O)CC(C)(C)C + [CH2]C=O | 344.0 |
| acetyl | CC(=O)CN(C)C(=O)CC(C)(C)C | [CH2]C(C)=O + C[N]C(=O)CC(C)(C)C | 353.1 |
| hydroxy | CN(CO)C(=O)CC(C)(C)C | C[N]C(=O)CC(C)(C)C + [CH2]O | 382.2 |
| bromo | CN(CBr)C(=O)CC(C)(C)C | C[N]C(=O)CC(C)(C)C + [CH2]Br | 382.5 |
| oxiranyl | CN(CC1CO1)C(=O)CC(C)(C)C | C[N]C(=O)CC(C)(C)C + [CH2]C1CO1 | 366.4 |
| cyclopropyl | CN(CC1CC1)C(=O)CC(C)(C)C | C[N]C(=O)CC(C)(C)C + [CH2]C1CC1 | 362.9 |
| dimethylamino | CN(C)CN(C)C(=O)CC(C)(C)C | [CH2]N(C)C + C[N]C(=O)CC(C)(C)C | 349.5 |
| methoxycarbonyl | COC(=O)CN(C)C(=O)CC(C)(C)C | [CH2]C(=O)OC + C[N]C(=O)CC(C)(C)C | 358.2 |
| H | CN(C)C(=O)CC(C)(C)C | [CH3] + C[N]C(=O)CC(C)(C)C | 367.0 |
| amino | CN(CN)C(=O)CC(C)(C)C | C[N]C(=O)CC(C)(C)C + [CH2]N | 355.6 |
| ethynyl | C#CCN(C)C(=O)CC(C)(C)C | C#C[CH2] + C[N]C(=O)CC(C)(C)C | 318.1 |
| hydroxymethyl | CN(CCO)C(=O)CC(C)(C)C | C[N]C(=O)CC(C)(C)C + [CH2]CO | 383.9 |
| ethyl | CCCN(C)C(=O)CC(C)(C)C | [CH2]CC + C[N]C(=O)CC(C)(C)C | 373.8 |
| phenyl | CN(Cc1ccccc1)C(=O)CC(C)(C)C | C[N]C(=O)CC(C)(C)C + [CH2]c1ccccc1 | 325.7 |
| tert-butyl | CN(CC(C)(C)C)C(=O)CC(C)(C)C | C[N]C(=O)CC(C)(C)C + [CH2]C(C)(C)C | 374.4 |
| carbamoyl | CN(CC(N)=O)C(=O)CC(C)(C)C | C[N]C(=O)CC(C)(C)C + [CH2]C(N)=O | 369.2 |
| methoxy | COCN(C)C(=O)CC(C)(C)C | [CH2]OC + C[N]C(=O)CC(C)(C)C | 375.9 |
| fluoro | CN(CF)C(=O)CC(C)(C)C | C[N]C(=O)CC(C)(C)C + [CH2]F | 398.3 |
| carboxy | CN(CC(=O)O)C(=O)CC(C)(C)C | C[N]C(=O)CC(C)(C)C + [CH2]C(=O)O | 357.0 |
| methylsulfonyl | CN(CS(C)(=O)=O)C(=O)CC(C)(C)C | C[N]C(=O)CC(C)(C)C + [CH2]S(C)(=O)=O | 391.0 |
| nitro | CN(C[N+](=O)[O-])C(=O)CC(C)(C)C | C[N]C(=O)CC(C)(C)C + [CH2][N+](=O)[O-] | 382.6 |

| substituent | molecule | product | bond dissociation enthalpy (kJ/mol) |
| --- | --- | --- | --- |
| carbamoyl | C=Cc1nccc(C(N)=O)n1 | C=Cc1n[c]cc(C(N)=O)n1 + [H] | 447.2 |
| hydroxymethyl | C=Cc1nccc(CO)n1 | C=Cc1n[c]cc(CO)n1 + [H] | 447.4 |
| mercapto | C=Cc1nccc(S)n1 | C=Cc1n[c]cc(S)n1 + [H] | 446.4 |
| fluoro | C=Cc1nccc(F)n1 | C=Cc1n[c]cc(F)n1 + [H] | 451.3 |
| carboxy | C=Cc1nccc(C(=O)O)n1 | C=Cc1n[c]cc(C(=O)O)n1 + [H] | 448.8 |
| methylsulfonyl | C=Cc1nccc(S(C)(=O)=O)n1 | C=Cc1n[c]cc(S(C)(=O)=O)n1 + [H] | 446.8 |
| ethynyl | C#Cc1ccnc(C=C)n1 | C#Cc1c[c]nc(C=C)n1 + [H] | 445.8 |
| benzyl | C=Cc1nccc(Cc2ccccc2)n1 | C=Cc1n[c]cc(Cc2ccccc2)n1 + [H] | 444.7 |
| acetoxy | C=Cc1nccc(OC(C)=O)n1 | C=Cc1n[c]cc(OC(C)=O)n1 + [H] | 449.9 |
| cyano | C=Cc1nccc(C#N)n1 | C=Cc1n[c]cc(C#N)n1 + [H] | 447.5 |
| H | C=Cc1ncccn1 | C=Cc1n[c]ccn1 + [H] | 443.6 |
| methoxy | C=Cc1nccc(OC)n1 | C=Cc1n[c]cc(OC)n1 + [H] | 450.6 |
| aminomethyl | C=Cc1nccc(CN)n1 | C=Cc1n[c]cc(CN)n1 + [H] | 444.1 |
| acetamido | C=Cc1nccc(NC(C)=O)n1 | C=Cc1n[c]cc(NC(C)=O)n1 + [H] | 448.4 |
| cyclopropyl | C=Cc1nccc(C2CC2)n1 | C=Cc1n[c]cc(C2CC2)n1 + [H] | 444.6 |
| acetyl | C=Cc1nccc(C(C)=O)n1 | C=Cc1n[c]cc(C(C)=O)n1 + [H] | 446.1 |
| trifluoromethyl | C=Cc1nccc(C(F)(F)F)n1 | C=Cc1n[c]cc(C(F)(F)F)n1 + [H] | 447.1 |
| bromo | C=Cc1nccc(Br)n1 | C=Cc1n[c]cc(Br)n1 + [H] | 447.5 |
| amino | C=Cc1nccc(N)n1 | C=Cc1n[c]cc(N)n1 + [H] | 446.8 |
| formyl | C=Cc1nccc(C=O)n1 | C=Cc1n[c]cc(C=O)n1 + [H] | 446.6 |
| ethyl | C=Cc1nccc(CC)n1 | C=Cc1n[c]cc(CC)n1 + [H] | 443.7 |
| methoxycarbonyl | C=Cc1nccc(C(=O)OC)n1 | C=Cc1n[c]cc(C(=O)OC)n1 + [H] | 446.8 |
| hydroxy | C=Cc1nccc(O)n1 | C=Cc1n[c]cc(O)n1 + [H] | 449.8 |
| phenyl | C=Cc1nccc(-c2ccccc2)n1 | C=Cc1n[c]cc(-c2ccccc2)n1 + [H] | 445.1 |
| nitro | C=Cc1nccc([N+](=O)[O-])n1 | C=Cc1n[c]cc([N+](=O)[O-])n1 + [H] | 451.5 |
| chloro | C=Cc1nccc(Cl)n1 | C=Cc1n[c]cc(Cl)n1 + [H] | 448.4 |
| vinyl | C=Cc1ccnc(C=C)n1 | C=Cc1c[c]nc(C=C)n1 + [H] | 444.4 |
| methylthio | C=Cc1nccc(SC)n1 | C=Cc1n[c]cc(SC)n1 + [H] | 447.4 |
| tert-butyl | C=Cc1nccc(C(C)(C)C)n1 | C=Cc1n[c]cc(C(C)(C)C)n1 + [H] | 443.4 |
| dimethylamino | C=Cc1nccc(N(C)C)n1 | C=Cc1n[c]cc(N(C)C)n1 + [H] | 445.7 |
| isopropyl | C=Cc1nccc(C(C)C)n1 | C=Cc1n[c]cc(C(C)C)n1 + [H] | 443.6 |

### Proton affinity

| substituent | molecule | product | proton affinity (kJ/mol) |
| --- | --- | --- | --- |
| propynyl | CC#CCOC(=O)OCC=O | CC#CCOC(=[OH+])OCC=O | 839.8 |
| H | COC(=O)OCC=O | COC(=[OH+])OCC=O | 828.1 |
| tert-butyl | CC(C)(C)COC(=O)OCC=O | CC(C)(C)COC(=[OH+])OCC=O | 845.7 |
| oxiranyl | O=CCOC(=O)OCC1CO1 | O=CCOC(=[OH+])OCC1CO1 | 873.3 |
| chloro | O=CCOC(=O)OCCl | O=CCOC(=[OH+])OCCl | 803.8 |
| benzyl | O=CCOC(=O)OCCc1ccccc1 | O=CCOC(=[OH+])OCCc1ccccc1 | 853.5 |